Conformers of Nc1ccc([C@H]2OCOO2)cc1 (calculated, gas phase, atoms numbered as in the SMILES, hydrogens last, from a machine-learned potential, ±0.1 kcal/mol)

{"conformer": "1", "shape": "H13-N1-C2-C3 -158°; C4-C5-C6-O7 -43°", "delta_e_kcal_per_mol": 0.00}
{"conformer": "2", "shape": "H13-N1-C2-C3 27°; C4-C5-C6-O7 -171°", "delta_e_kcal_per_mol": 1.52}